## Computed conformers (gas phase, atoms numbered as in the SMILES, hydrogens last, ±0.1 kcal/mol)

### CC[C@@H]1NC(=O)[C@@H]1c1ccc(OC)cc1

conformer	shape	ΔE (kcal/mol)
1	C1-C2-C3-N4 -68°; C5-C7-C8-C9 180°; C10-C11-O12-C13 -179°	0.00
2	C1-C2-C3-N4 -179°; C5-C7-C8-C9 -24°; C10-C11-O12-C13 0°	0.13
3	C1-C2-C3-N4 -68°; C5-C7-C8-C9 168°; C10-C11-O12-C13 -1°	0.24
4	C1-C2-C3-N4 -180°; C5-C7-C8-C9 -27°; C10-C11-O12-C13 178°	0.25

### CC[C@@H]1NC(=O)[C@H]1c1ccc(OC)cc1

conformer	shape	ΔE (kcal/mol)
1	C1-C2-C3-N4 174°; C5-C7-C8-C9 146°; C10-C11-O12-C13 179°	0.00
2	C1-C2-C3-N4 174°; C5-C7-C8-C9 -158°; C10-C11-O12-C13 179°	0.11
3	C1-C2-C3-N4 -67°; C5-C7-C8-C9 -10°; C10-C11-O12-C13 -1°	0.18
4	C1-C2-C3-N4 173°; C5-C7-C8-C9 138°; C10-C11-O12-C13 0°	0.26
5	C1-C2-C3-N4 -68°; C5-C7-C8-C9 -160°; C10-C11-O12-C13 0°	0.30

### NC(=O)COC(=O)OCCO

conformer	shape	ΔE (kcal/mol)
1	H12-N1-C2-O3 -180°; N1-C2-C4-O5 3°; C2-C4-O5-C6 -177°; C4-O5-C6-O7 -1°; O5-C6-O8-C9 -178°; hydrogen bond O11-H···O7 2.22 Å	0.00
2	H12-N1-C2-O3 -5°; N1-C2-C4-O5 5°; C2-C4-O5-C6 93°; C4-O5-C6-O7 3°; O5-C6-O8-C9 -178°	0.38
3	H12-N1-C2-O3 -5°; N1-C2-C4-O5 6°; C2-C4-O5-C6 92°; C4-O5-C6-O7 3°; O5-C6-O8-C9 -178°; hydrogen bond O11-H···O7 2.23 Å	0.64
4	H12-N1-C2-O3 -2°; N1-C2-C4-O5 176°; C2-C4-O5-C6 67°; C4-O5-C6-O7 -172°; O5-C6-O8-C9 -171°; hydrogen bond O11-H···O3 1.95 Å	1.12
5	H12-N1-C2-O3 -10°; N1-C2-C4-O5 -164°; C2-C4-O5-C6 67°; C4-O5-C6-O7 6°; O5-C6-O8-C9 -179°	1.62